## Bond lengths and angles (computed, gas phase, atoms numbered as in the SMILES, hydrogens last)

### CP(C)/C=C\C=C/[Si](C)(C)C

bond	length (Å)
C1-P2	1.840
P2-C3	1.839
P2-C4	1.818
C4=C5	1.347
C5-C6	1.454
C6=C7	1.349
C7-Si8	1.872
Si8-C9	1.870
Si8-C10	1.870
Si8-C11	1.868

angle	value (degrees)
C1-P2-C3	98.5
C1-P2-C4	98.2
C3-P2-C4	98.1
P2-C4-C5	125.4
C4-C5-C6	125.5
C5-C6-C7	124.2
C6-C7-Si8	128.5
C7-Si8-C9	111.1
C7-Si8-C10	110.9
C7-Si8-C11	106.7
C9-Si8-C10	109.9
C9-Si8-C11	109.0
C10-Si8-C11	109.1

### CP(C)/C=C\C=C\[Si](C)(C)C

bond	length (Å)
C1-P2	1.839
P2-C3	1.839
P2-C4	1.818
C4=C5	1.346
C5-C6	1.455
C6=C7	1.347
C7-Si8	1.862
Si8-C9	1.866
Si8-C10	1.869
Si8-C11	1.869

angle	value (degrees)
C1-P2-C3	98.4
C1-P2-C4	98.3
C3-P2-C4	98.4
P2-C4-C5	125.1
C4-C5-C6	125.7
C5-C6-C7	123.5
C6-C7-Si8	124.1
C7-Si8-C9	109.4
C7-Si8-C10	109.1
C7-Si8-C11	109.1
C9-Si8-C10	110.1
C9-Si8-C11	110.1
C10-Si8-C11	109.0

### CCC(C)(C)[C@@]1(Cc2occc2SC)O[C@@](F)(OC)CC[C@@H]1O

bond	length (Å)
C1-C2	1.526
C2-C3	1.541
C3-C4	1.536
C3-C5	1.538
C3-C6	1.574
C6-C7	1.544
C7-C8	1.483
C8:O9	1.357
O9:C10	1.362
C10:C11	1.352
C11:C12	1.437
C12-S13	1.749
S13-C14	1.809
C6-O15	1.446
O15-C16	1.379
C16-F17	1.402
C16-O18	1.360
O18-C19	1.429
C16-C20	1.506
C20-C21	1.517
C21-C22	1.521
C22-O23	1.419
C22-C6	1.558
C12:C8	1.367

angle	value (degrees)
C1-C2-C3	114.8
C2-C3-C4	109.8
C2-C3-C5	109.2
C2-C3-C6	110.6
C4-C3-C5	107.0
C4-C3-C6	109.5
C5-C3-C6	110.8
C3-C6-C7	114.0
C3-C6-O15	103.2
C3-C6-C22	112.6
C7-C6-O15	111.1
C7-C6-C22	108.0
O15-C6-C22	107.7
C6-C7-C8	118.3